# Interaction energies, computed (isolated molecules, molecules kept rigid in the shapes that they have in contact, zero with the same shapes far apart, from a machine-learned potential, ±0.4 kJ/mol)

## C/N=C/[N+](=O)[O-] and O=c1cc[nH]c(=O)[nH]1, N···H

distance (Å): interaction energy (kJ/mol)
1.66: -28.1
1.86: -48.7
2.06: -53.3
2.26: -50.7
2.46: -45.4
2.76: -36.7
3.06: -28.9
3.56: -19.5
4.06: -13.5
5.06: -7.2
6.06: -4.1
8.06: -1.9

## CC#N and OO, N···H

1.66: -10.1
1.86: -24.2
2.06: -27.3
2.26: -25.7
2.46: -22.4
2.76: -17.2
3.06: -13.0
3.56: -8.2
4.06: -5.4
5.06: -2.6
6.06: -1.5
8.06: -0.6

## C=C and c1ccncc1, C···N

3.06: -4.5
3.26: -8.9
3.46: -9.9
3.66: -9.4
3.86: -8.2
4.16: -6.3
4.46: -4.7
4.96: -2.8
5.46: -1.7
6.46: -0.7
7.46: -0.3
9.46: -0.1

## CCF and c1ccccc1, C···C

3.31: -5.9
3.51: -10.8
3.71: -11.8
3.91: -11.2
4.11: -9.8
4.41: -7.7
4.71: -5.8
5.21: -3.6
5.71: -2.3
6.71: -1.1
7.71: -0.6
9.71: -0.2

## CN(C)CC=O and COC, C···O

2.74: -8.5
2.94: -15.7
3.14: -17.3
3.34: -16.4
3.54: -14.5
3.84: -11.3
4.14: -8.5
4.64: -5.2
5.14: -3.3
6.14: -1.4
7.14: -0.7
9.14: -0.3

## Oc1ccccn1 and Oc1ccccn1, H···N

1.33: -14.7
1.53: -71.4
1.73: -83.1
1.93: -77.0
2.13: -65.1
2.43: -46.9
2.73: -32.4
3.23: -17.2
3.73: -9.3
4.73: -3.1
5.73: -1.1
7.73: -0.2